Geometry (calculated, isolated molecules, Å, at the energy minimum):

**C=C(C)[C@H]1CCC=C1CCl, C9H13Cl**

23
C=C(C)[C@H]1CCC=C1CCl C9H13Cl
C -0.65 -1.64 -1.93
C -0.41 -0.52 -1.25
C -1.18 0.74 -1.51
C 0.63 -0.49 -0.16
C 1.65 0.68 -0.27
C 1.19 1.75 0.74
C 0.31 0.97 1.68
C 0.01 -0.24 1.20
C -0.91 -1.22 1.82
Cl -0.06 -2.76 2.20
H -0.10 -2.55 -1.73
H -1.41 -1.68 -2.70
H -1.92 0.59 -2.29
H -0.52 1.55 -1.82
H -1.69 1.08 -0.60
H 1.15 -1.45 -0.16
H 1.72 1.06 -1.29
H 2.63 0.31 0.01
H 0.63 2.55 0.27
H 2.04 2.21 1.25
H -0.06 1.37 2.61
H -1.72 -1.49 1.15
H -1.32 -0.85 2.76

Rotational constants (GHz): 1.435, 0.895, 0.669

**CC(=O)CC/C=C/F, C6H9FO**

17
CC(=O)CC/C=C/F C6H9FO
C -2.35 0.96 -0.16
C -0.90 0.87 0.24
O -0.56 0.97 1.40
C 0.10 0.67 -0.87
C 1.44 0.13 -0.37
C 1.35 -1.31 0.01
C 1.33 -1.71 1.27
F 1.23 -3.01 1.60
H -2.69 -0.02 -0.49
H -2.47 1.64 -1.01
H -2.96 1.30 0.68
H 0.23 1.64 -1.36
H -0.34 0.01 -1.63
H 2.19 0.26 -1.15
H 1.75 0.73 0.48
H 1.28 -2.06 -0.77
H 1.37 -1.06 2.14

Rotational constants (GHz): 3.376, 1.079, 0.954

**CC(=O)CC/C=C\F, C6H9FO**

17
CC(=O)CC/C=C\F C6H9FO
C -2.00 1.77 -0.59
C -1.38 0.49 -0.09
O -1.82 -0.10 0.87
C -0.18 -0.01 -0.86
C 0.50 -1.22 -0.22
C 1.13 -0.89 1.09
C 2.44 -0.85 1.31
F 3.33 -1.13 0.34
H -1.29 2.59 -0.48
H -2.23 1.69 -1.66
H -2.90 1.99 -0.03
H 0.53 0.81 -0.98
H -0.53 -0.26 -1.87
H 1.25 -1.62 -0.91
H -0.25 -2.00 -0.06
H 0.49 -0.65 1.93
H 2.92 -0.61 2.24

Rotational constants (GHz): 4.921, 0.899, 0.854

**C=C[C@H](N/C=C\[C@H]1CO1)B(O)O, C7H12BNO3**

24
C=C[C@H](N/C=C\[C@H]1CO1)B(O)O C7H12BNO3
C -1.22 -0.61 3.00
C -0.34 -0.49 2.00
C -0.18 0.75 1.16
N -0.03 0.48 -0.28
C -1.14 -0.02 -0.95
C -1.15 -0.84 -2.00
C 0.03 -1.45 -2.65
C 1.13 -0.67 -3.21
O 1.29 -1.37 -1.97
B 1.02 1.68 1.66
O 1.69 2.45 0.77
O 1.36 1.77 2.96
H -1.26 -1.50 3.60
H -1.92 0.18 3.23
H 0.34 -1.30 1.78
H -1.09 1.36 1.27
H 0.80 -0.06 -0.50
H -2.09 0.36 -0.57
H -2.11 -1.09 -2.44
H -0.15 -2.43 -3.10
H 1.10 0.41 -3.11
H 1.72 -1.06 -4.03
H 1.33 2.30 -0.12
H 0.86 1.15 3.50

Rotational constants (GHz): 1.429, 0.527, 0.436

**C=C[C@H](N/C=C\[C@@H]1CO1)B(O)O, C7H12BNO3**

24
C=C[C@H](N/C=C\[C@@H]1CO1)B(O)O C7H12BNO3
C 2.01 2.63 0.33
C 0.97 1.84 0.02
C 0.28 0.93 1.00
N -0.07 -0.38 0.44
C -0.95 -0.39 -0.63
C -0.99 -1.27 -1.64
C -0.07 -2.40 -1.86
C 0.12 -3.48 -0.88
O 1.12 -2.47 -1.05
B -0.99 1.61 1.70
O -1.99 0.84 2.18
O -1.07 2.95 1.89
H 2.44 3.30 -0.40
H 2.45 2.62 1.32
H 0.56 1.87 -0.98
H 0.97 0.74 1.83
H 0.72 -0.98 0.27
H -1.71 0.39 -0.59
H -1.79 -1.16 -2.36
H 0.11 -2.66 -2.90
H -0.42 -3.42 0.06
H 0.41 -4.47 -1.21
H -1.81 -0.08 1.98
H -0.33 3.41 1.48

Rotational constants (GHz): 1.567, 0.504, 0.429

**CC(=O)Nc1ccc(Oc2ccccc2)s1, C12H11NO2S**

27
CC(=O)Nc1ccc(Oc2ccccc2)s1 C12H11NO2S
C -4.58 -0.29 2.79
C -3.31 0.11 2.09
O -2.40 0.69 2.65
N -3.24 -0.23 0.77
C -2.15 0.05 -0.07
C -2.08 -0.29 -1.39
C -0.86 0.13 -1.99
C -0.06 0.78 -1.10
O 1.14 1.37 -1.36
C 2.29 0.67 -1.01
C 3.48 1.36 -1.19
C 4.68 0.74 -0.88
C 4.69 -0.57 -0.39
C 3.49 -1.25 -0.23
C 2.27 -0.63 -0.54
S -0.75 0.90 0.48
H -4.34 -1.03 3.55
H -4.99 0.58 3.29
H -5.33 -0.71 2.12
H -4.01 -0.70 0.34
H -2.86 -0.82 -1.91
H -0.59 -0.02 -3.02
H 3.45 2.37 -1.56
H 5.61 1.27 -1.01
H 5.62 -1.05 -0.15
H 3.48 -2.26 0.15
H 1.34 -1.16 -0.41

Rotational constants (GHz): 1.231, 0.226, 0.211